Torsional energies of C[C@@H](C#N)c1ccc(C(F)(F)F)cc1 (calculated, gas phase, the rest relaxed at each angle, atoms numbered as in the SMILES, hydrogens last, machine-learned potential, ±0.4 kJ/mol):

C7-C8-C9-F10 angle (degrees): torsional energy (kJ/mol)
-120: 0
-60: 0
0: 0
60: 0
120: 0
180: 0